Reaction energies (computed, isolated molecules, 298.15 K, ±0.8 kcal/mol)

reaction	ΔH (kcal/mol)	ΔG (kcal/mol)	log10 K
acetonitrile, CC#N + CNC(=S)Nc1ccc(C#N)cc1 -> N#CCNC(=S)Nc1ccc(C#N)cc1 + methane, C	2.1	3.5	-2.6
N#Cc1ccc(NC(=S)NCC(N)=O)cc1 -> N#CCNC(=S)Nc1ccc(C#N)cc1 + water, O	24.4	13.0	-9.6
NC(=O)NC(N)=S -> N#CNC(N)=S + water, O	35.1	23.2	-17.0